Computed reaction enthalpies from bond strengths (isolated molecules, 298.15 K, bond dissociation enthalpies in kJ/mol, ±2 kJ/mol):

CC(=O)OCCCCS + CCl -> CCCOC(C)=O + SCCCl: ΔH -5.4 kJ/mol
  broken: C-C in CC(=O)OCCCCS 375.8, C-Cl in CCl 349.7
  formed: C-C in CCCOC(C)=O 379.8, C-Cl in SCCCl 351.1